# Reaction enthalpies from bond strengths, calculated (isolated molecules, 298.15 K, bond dissociation enthalpies in kcal/mol, ±0.5 kcal/mol)

CN(C)CC(=O)N(C)C + bromine, BrBr → hydrogen bromide, Br + CN(C)CC(=O)N(C)CBr
Broken: H-C in CN(C)CC(=O)N(C)C 92.5, Br-Br in bromine, BrBr 46.0
Formed: H-Br in hydrogen bromide, Br 87.2, C-Br in CN(C)CC(=O)N(C)CBr 66.4
ΔH = 138.5 - 153.6 = -15.1 kcal/mol

CP(C)c1ccnnn1 + ammonia, N → CP(C)N + c1cnnnc1
Broken: P-C in CP(C)c1ccnnn1 81.0, N-H in ammonia, N 107.2
Formed: P-N in CP(C)N 81.9, C-H in c1cnnnc1 107.3
ΔH = 188.2 - 189.2 = -1.0 kcal/mol

CC(=O)OCCN(C)C + hydrogen peroxide, OO → methanol, CO + CN(C)CCOC(=O)O
Broken: C-C in CC(=O)OCCN(C)C 94.1, O-O in hydrogen peroxide, OO 50.1
Formed: C-O in methanol, CO 91.8, C-O in CN(C)CCOC(=O)O 111.6
ΔH = 144.2 - 203.4 = -59.2 kcal/mol